# Computed geometry (isolated molecules, Å, at the energy minimum)

## c1ccc(NC[C@H]2SCSC[C@@H]3CCNC[C@H]32)nc1, C14H21N3S2

40
c1ccc(NC[C@H]2SCSC[C@@H]3CCNC[C@H]32)nc1
C -0.312 -0.781 1.029
H -2.454 -2.542 1.174
C 0.643 2.961 -0.994
H 0.190 0.329 -0.726
C -1.048 -3.032 2.713
H 1.619 1.358 1.740
C -0.892 -2.221 -1.040
C 0.390 4.192 -3.032
C 0.646 0.112 0.238
H -0.093 -3.575 2.796
H 0.808 4.727 -3.873
N 1.451 2.455 0.004
C -1.462 -2.994 1.253
C 0.072 -0.911 2.501
H -0.023 1.839 1.311
C 1.853 -1.832 -1.466
H 1.924 -2.842 -1.070
H -1.679 4.449 -3.627
C -0.993 4.041 -2.900
H -1.133 -3.252 -1.300
H -2.523 3.192 -1.662
H 0.509 -2.681 0.521
H -1.291 -0.286 0.992
H 1.067 -1.380 2.561
C -1.460 3.341 -1.805
H -1.525 -4.011 0.860
C -0.462 -2.181 0.426
H 0.138 0.074 2.961
C 1.221 3.652 -2.076
C 0.917 1.462 0.912
H 2.397 2.277 -0.291
N -0.949 -1.669 3.214
N -0.673 2.799 -0.864
H 2.610 -1.711 -2.238
H -1.795 -1.623 -1.180
H -0.736 -1.679 4.201
S 2.259 -0.639 -0.130
H -1.790 -3.569 3.304
H 2.295 3.754 -2.140
S 0.285 -1.605 -2.295

Rotational constants (GHz): 0.508, 0.202, 0.187

## c1ccc(NC[C@H]2SCSC[C@@H]3CCNC[C@@H]32)nc1, C14H21N3S2

40
c1ccc(NC[C@H]2SCSC[C@@H]3CCNC[C@@H]32)nc1
H 1.173 3.724 -0.937
H 3.242 -2.781 2.582
H 0.334 -0.669 2.418
H 2.996 1.998 -0.947
C -2.032 -1.547 -1.059
S 3.835 -0.643 1.836
C 1.151 2.887 -0.240
H -0.007 -0.133 -0.549
C 0.420 0.150 0.419
H 2.102 0.941 2.298
C 2.653 -1.891 2.368
H -0.922 -2.986 -0.259
S 1.379 -2.399 1.192
H 0.062 1.690 1.893
C -3.008 -0.350 -3.325
C 0.201 -1.017 1.388
H 1.591 3.243 0.697
H -3.107 -0.011 0.037
C -2.843 -0.406 -0.932
N -1.524 -2.227 0.025
H -1.951 -0.841 1.504
C 1.893 0.495 0.147
C -3.324 0.192 -2.082
C -1.214 -1.614 1.297
H -3.364 0.088 -4.244
H -0.706 2.326 -0.840
H 2.163 -1.577 3.290
C -2.221 -1.491 -3.342
C 1.954 1.711 -0.784
H 3.393 1.571 1.301
H -1.955 -1.960 -4.281
N -1.733 -2.080 -2.249
H -1.390 1.168 1.065
H 2.339 -0.351 -0.378
H 1.542 1.429 -1.757
H -3.950 1.070 -2.007
C 2.721 0.720 1.426
C -0.335 1.392 0.916
N -0.241 2.547 0.035
H -1.318 -2.367 2.077

Rotational constants (GHz): 0.501, 0.227, 0.183

## c1ccc(NCCc2cnccn2)cc1, C12H13N3

28
c1ccc(NCCc2cnccn2)cc1
C -0.642 -1.290 1.035
C -2.266 -3.074 0.861
H -1.554 -5.068 1.230
C -1.145 1.016 0.368
H -2.053 1.154 0.958
H 3.503 2.190 -3.229
C 0.005 -3.593 1.415
C 2.692 2.233 -2.515
C -1.948 -1.721 0.786
H 1.346 -1.924 1.544
C 0.332 -2.250 1.348
C 2.781 1.581 -1.293
H -2.720 -1.007 0.539
N 1.613 2.936 -2.860
C 0.631 2.972 -1.962
H -3.283 -3.386 0.667
H 3.664 1.014 -1.028
H 0.774 -4.314 1.657
H -0.253 3.538 -2.227
N -0.288 0.052 1.020
C 0.707 2.324 -0.727
H -1.456 0.678 -0.631
H -0.050 2.643 1.233
H -1.149 3.116 -0.064
N 1.797 1.623 -0.394
C -0.430 2.360 0.251
H 0.693 0.216 0.843
C -1.300 -4.019 1.174

Rotational constants (GHz): 1.429, 0.283, 0.259

## c1ccc(NCN([C@H]2CCOC2)[C@H]2CCc3ncccc3C2)cc1, C20H25N3O

49
c1ccc(NCN([C@H]2CCOC2)[C@H]2CCc3ncccc3C2)cc1
H -2.243 -0.183 0.267
H -0.759 -1.240 -0.969
H 2.654 -2.006 0.088
C -0.098 2.281 -2.500
C -1.060 3.201 -2.912
C 2.234 1.334 -2.784
H -3.571 -2.795 4.242
C 1.126 2.275 -3.177
H -1.054 0.540 -1.755
H -0.021 -2.885 1.310
H 2.583 -1.840 3.763
H 1.168 -0.525 -2.538
C -0.781 4.065 -3.958
H 0.713 -2.144 -0.684
H 0.729 4.635 -5.383
C -2.164 -2.594 2.648
C -0.028 -1.497 -0.203
C 1.643 -0.402 1.258
H 0.046 -0.577 2.715
C -3.670 -0.416 1.846
H 2.725 0.985 -3.692
H -2.018 3.235 -2.409
C -1.774 -1.878 1.508
O 2.048 -2.630 1.934
N -0.665 -2.307 0.795
C 1.132 -0.595 2.708
H -4.247 0.442 1.528
C 1.690 -1.954 3.140
C 1.746 0.174 -1.926
H -0.941 1.837 -0.582
H -1.582 -3.456 2.954
H 0.970 -2.575 3.668
C 0.468 3.979 -4.563
H 2.603 -0.375 -1.530
C -4.056 -1.131 2.972
H 1.487 0.203 3.358
C 2.580 -1.612 1.098
H 2.983 1.908 -2.231
C -3.290 -2.224 3.368
H -4.934 -0.843 3.532
H 1.422 1.517 -0.306
N 1.404 3.110 -4.188
C 0.871 0.703 -0.787
H 3.585 -1.342 1.444
C -2.539 -0.774 1.120
N 0.554 -0.247 0.285
H 2.231 0.512 1.198
H -1.506 4.789 -4.298
C -0.394 1.323 -1.373

Rotational constants (GHz): 0.398, 0.141, 0.111

## c1ccc(NCN([C@H]2CCOC2)[C@@H]2CCc3ncccc3C2)cc1, C20H25N3O

49
c1ccc(NCN([C@H]2CCOC2)[C@@H]2CCc3ncccc3C2)cc1
H 5.136 1.090 3.916
C 5.319 1.277 1.782
H 2.835 0.128 3.750
H -1.788 2.166 0.969
H 6.317 1.694 1.810
H -2.559 -1.963 -1.031
C -1.601 0.146 0.604
C -3.576 2.809 -3.304
C -1.481 -4.051 0.900
N -1.650 1.530 0.203
C -1.697 -2.624 -0.923
N -0.548 -0.583 -0.086
H -0.280 -2.690 2.112
H 2.044 -1.443 -0.906
H 0.808 -0.052 2.305
H -2.179 -4.557 1.563
H 1.517 -1.469 1.549
C -2.301 1.927 -0.965
H 0.313 -2.445 -0.233
C 0.786 -0.026 0.129
C 3.551 0.605 0.484
H -1.470 0.144 1.695
C 3.386 0.405 2.859
C -1.077 -2.668 1.372
C 2.807 0.223 1.606
H 3.782 0.129 -1.567
H -1.939 -2.154 1.798
O -2.130 -3.856 -0.356
H -3.269 0.810 -4.014
C 1.751 -0.393 -0.990
C -0.659 -2.029 0.036
C -3.130 1.499 -3.192
C -2.748 3.249 -1.081
C 2.991 0.489 -0.910
H -3.716 4.707 -2.304
H 1.255 -0.265 -1.952
H 0.647 1.057 0.094
C 4.660 0.938 2.958
H -1.273 -2.801 -1.912
H -4.067 3.148 -4.204
H -2.545 -0.364 0.386
H 2.744 1.498 -1.253
N 4.785 1.121 0.572
H -2.112 0.045 -1.979
H -2.599 3.934 -0.255
C 1.432 -0.381 1.470
C -2.492 1.053 -2.038
H -0.600 -4.688 0.769
C -3.377 3.682 -2.237

Rotational constants (GHz): 0.290, 0.152, 0.114

## c1ccc(NCN2CCC[C@H]3CCC[C@H]4CCC[C@H]4[C@@H]32)cc1, C20H30N2

52
c1ccc(NCN2CCC[C@H]3CCC[C@H]4CCC[C@H]4[C@@H]32)cc1
H -1.576 -2.702 2.391
C 2.143 2.144 -1.135
C 1.070 -1.819 2.329
H -5.580 0.297 -4.750
H 0.210 3.067 -0.788
H -6.052 1.782 -2.815
C 3.026 1.057 -0.527
H 1.260 -2.831 1.962
N -1.815 1.434 -1.227
C -2.537 0.246 -3.234
H -2.067 -1.530 3.615
C -1.062 -0.673 1.861
H -1.868 -0.581 1.133
H 3.453 1.415 0.415
H -0.969 0.293 2.365
H 0.230 -2.828 4.088
H 1.857 1.848 -2.148
C 1.031 0.171 0.655
N 0.146 1.149 0.010
H -4.287 2.294 -1.183
C 2.404 -1.215 2.761
C -4.079 1.636 -2.017
C 0.283 -1.038 1.213
C -4.807 0.516 -4.028
H -3.317 -0.681 -4.996
C -1.290 -1.772 2.891
H 2.234 -0.183 3.075
H 0.093 -1.741 0.396
H -2.166 1.665 -0.310
C 3.526 -1.281 1.709
C 2.209 -0.206 -0.257
C -3.538 -0.028 -4.163
C 3.049 -1.371 0.261
H 1.779 -0.533 -1.213
C 0.092 -1.913 3.513
H 1.438 0.722 1.509
C -5.069 1.350 -2.941
C -2.794 1.091 -2.150
H -0.052 0.759 -2.079
H 3.923 -1.476 -0.388
H 4.193 -0.426 1.832
H -1.561 -0.199 -3.361
C -0.595 0.658 -1.131
H 2.732 -1.738 3.662
H 1.175 2.822 0.665
C 0.889 2.375 -0.291
H 2.478 -2.294 0.142
H 3.863 0.831 -1.191
H 4.136 -2.166 1.901
H 2.691 3.083 -1.229
H 0.266 -1.071 4.190
H -0.802 -0.409 -0.990

Rotational constants (GHz): 0.478, 0.158, 0.134